# Enthalpies of isomers of C8H12OS (computed, gas phase, 298.15 K, from a machine-learned potential, ±0.2 kcal/mol)

| isomer | ΔH relative to the lowest isomer listed (kcal/mol) |
| --- | --- |
| CO[C@H]1C=C[C@@H](SC)C=C1 | 0.4 |
| CO[C@H]1C=C[C@H](SC)C=C1 | 0.0 |